Geometry (computed, gas phase, Å, at the energy minimum)

13
C4H6O3
H 2.297 -0.892 1.087
C 1.097 -0.079 -0.475
H 1.720 -2.064 -0.089
H -3.008 1.401 0.648
O -2.028 0.196 -0.823
C -2.312 0.581 0.541
H 3.027 -0.948 -0.542
C -1.017 0.799 -0.070
O 0.010 -0.051 0.347
H -2.417 -0.248 1.228
C 2.112 -1.055 0.028
H -0.671 1.760 -0.419
O 1.190 0.598 -1.461

Structure: CC(=O)O[C@@H]1CO1

41
C13H18F3N3O3S
N -1.509 -0.019 -0.116
C -1.260 -3.983 2.705
H 2.387 0.910 1.054
C 2.200 0.550 0.041
H 1.675 2.657 -0.239
F 4.069 -0.851 0.353
N -1.045 3.226 -0.080
H -1.180 2.679 -2.061
H 1.551 -4.217 1.230
H 1.184 -1.043 1.155
H -3.028 1.467 -0.414
C -1.598 -3.288 1.592
C -2.139 1.083 -0.915
C 0.532 -3.965 1.450
H -2.102 4.889 0.603
H 0.148 0.668 -1.930
F 4.410 1.143 -0.385
H -1.803 -4.255 3.590
H -0.062 0.996 1.058
H -3.137 3.713 -0.223
H -2.558 -2.856 1.365
O 0.025 -4.396 2.642
H -1.145 -2.050 -0.682
O 0.750 -1.413 -2.284
H 2.169 1.859 -1.732
H -1.071 2.815 0.844
C -1.058 2.186 -1.096
C 3.561 0.101 -0.431
H -2.021 4.725 -1.147
F 3.564 -0.347 -1.685
C -0.424 -3.277 0.771
N -0.359 -2.674 -0.503
S 1.010 -1.898 -0.969
C 0.179 1.305 -1.045
O 2.107 -2.762 -0.694
C -2.141 4.174 -0.215
C 1.617 1.730 -0.804
H -2.006 -0.149 0.754
H -2.442 0.688 -1.884
C -0.135 0.406 0.132
C 1.083 -0.530 0.198

Structure: CN[C@@H]1CN[C@@H]2[C@@H]1C[C@H](C(F)(F)F)[C@@H]2S(=O)(=O)Nc1ccoc1

41
C13H18F3N3O3S
H -0.336 -1.734 -0.653
C -1.569 -0.002 -0.592
H -2.267 -1.429 0.868
H -4.234 -1.302 -0.272
H 0.850 0.888 0.329
H 5.040 3.165 -0.710
C 0.511 -0.138 0.497
H 4.614 0.454 -0.588
C -1.039 -0.448 -2.876
C 3.430 1.059 1.222
H -2.846 -2.192 -2.687
H 0.971 -0.748 -2.412
H -0.409 -1.098 2.229
H 2.668 -0.148 2.707
C 4.486 2.559 -0.018
F 0.580 1.112 3.130
S 1.975 -1.106 0.828
H -1.125 0.327 -3.636
C -2.249 -0.424 -1.895
H -1.019 -1.418 -3.382
C -1.951 -0.388 0.827
C -0.594 -0.237 1.589
O 1.625 -2.219 1.651
H -4.642 -2.694 -1.266
O 3.870 3.227 0.992
C -0.601 0.963 2.496
C -4.221 -1.691 -1.288
C 4.262 1.227 0.068
C 3.213 2.299 1.735
H -2.990 0.317 -2.220
H -1.410 1.080 -0.637
H -2.729 0.230 1.270
N -2.851 -1.746 -1.780
N 2.970 -0.171 1.743
N 0.181 -0.221 -2.063
F -0.830 2.107 1.838
H -4.869 -1.048 -1.897
O 2.616 -1.287 -0.435
F -1.536 0.858 3.443
H 2.665 2.657 2.586
C -0.210 -0.643 -0.741

Structure: CN[C@@H]1CN[C@@H]2[C@@H]1C[C@H](C(F)(F)F)[C@H]2S(=O)(=O)Nc1ccoc1

41
C13H18F3N3O3S
F 3.387 -1.067 -1.619
F 3.170 -3.114 -1.004
H -0.091 2.135 2.434
C 0.277 1.310 1.829
C 0.455 0.013 2.616
O 1.848 1.476 -0.852
C -0.648 0.602 4.705
H 0.806 -2.669 -0.492
H -1.405 -0.922 0.305
H 0.008 -1.968 1.861
O 1.395 0.436 -3.063
C 1.358 -1.727 -0.563
H -3.231 1.539 -1.420
C 0.312 -0.664 -0.964
C -1.375 0.902 -4.079
H -0.369 -1.054 -1.721
N -0.342 1.784 -1.920
H 2.354 -2.097 1.347
S 0.969 0.810 -1.757
H -3.122 0.280 -5.314
H -0.632 2.021 -0.968
H 1.404 0.003 3.171
H -1.468 0.312 5.359
H -0.735 -1.175 3.744
H 1.213 1.610 1.364
C -2.660 0.632 -4.411
C -0.447 -0.413 0.385
H -0.775 1.656 4.466
C 1.786 -1.319 0.842
C 0.443 -1.032 1.506
F 2.075 -2.393 -2.711
C 2.503 -2.052 -1.495
H 0.295 0.493 5.254
H 2.396 -0.416 0.787
H -0.501 0.809 -4.697
C -2.723 1.281 -2.331
N -0.703 0.988 0.776
O -3.498 0.865 -3.369
H -1.612 0.990 1.221
C -1.419 1.331 -2.713
N -0.696 -0.198 3.488

Structure: CN[C@@H]1CN[C@@H]2[C@H]1C[C@H](C(F)(F)F)[C@@H]2S(=O)(=O)Nc1ccoc1

28
C8H18NP
H 2.167 1.055 -1.471
H 4.144 -1.511 1.000
C -2.590 1.490 0.224
H 2.737 -2.341 0.287
H 3.748 0.325 -1.188
H 2.779 -1.959 2.022
C -0.361 0.544 0.671
H -1.884 0.955 -2.368
N 0.650 -0.514 0.564
C -1.053 0.916 -1.663
C -0.151 -0.387 1.797
C 3.059 -1.610 1.029
H 0.030 1.549 0.828
P 2.297 0.022 0.718
C 2.675 0.182 -1.064
H -1.391 -1.637 -0.602
C -2.153 -0.898 -0.360
H -0.840 -1.202 1.965
H -3.461 1.490 -0.432
H -2.917 -0.919 -1.138
H -0.591 1.905 -1.632
H -0.317 0.204 -2.037
H -2.188 2.504 0.251
C -1.544 0.497 -0.278
H 2.358 -0.707 -1.610
H -2.921 1.230 1.230
H -2.630 -1.181 0.579
H 0.347 -0.002 2.680

Structure: CP(C)[N@@]1C[C@@H]1C(C)(C)C